Acidities (calculated, gas phase, 298.15 K, ±0.5 kcal/mol):

C=CCCCC(=O)OO:

ion formed,atom,deprotonation enthalpy (kcal/mol)
C=CCCCC(=O)O[O-],O,358.6
C=CCC[CH-]C(=O)OO,C,358.8

O=P(O)(O)OCCO:

ion formed,atom,deprotonation enthalpy (kcal/mol)
O=P([O-])(O)OCCO,O,323.0